**Calculated proton affinities of COC(O)CCC(C)=O (isolated molecules, 298.15 K, machine-learned potential, ±2 kJ/mol)**

ion formed,atom,proton affinity (kJ/mol)
COC(O)CCC(C)=[OH+],O,902.7